Calculated bonds broken and formed (isolated molecules, 298.15 K, bond dissociation enthalpies in kJ/mol, ±1.8 kJ/mol):

CCC(C)C + CCl -> CC + CC(C)CCl: ΔH -12 kJ/mol
  broken: C-C in CCC(C)C 373, C-Cl in CCl 350
  formed: C-C in CC 377, C-Cl in CC(C)CCl 358